Calculated conformers of CO[C@@]1(S(C)(=O)=O)CC[C@H](C(N)=O)C[C@H]1OC(=O)c1cc[nH]c1 (gas phase, atoms numbered as in the SMILES, hydrogens last, machine-learned potential, ±0.4 kJ/mol):

| conformer | shape | relative energy (kJ/mol) |
| --- | --- | --- |
| 1 | C1-O2-C3-S4 -76°; O2-C3-S4-C5 -40°; C9-C10-C11-N12 -141°; C10-C11-N12-H35 177°; C14-C15-O16-C17 -80°; O2 on C3 axial; S4 on C3 equatorial; C11 on C10 axial; O16 on C15 equatorial; hydrogen bond N12-H···O18 2.20 Å | 0.0 |
| 2 | C1-O2-C3-S4 78°; O2-C3-S4-C5 66°; C9-C10-C11-N12 -144°; C10-C11-N12-H35 20°; C14-C15-O16-C17 -81°; O2 on C3 axial; S4 on C3 equatorial; C11 on C10 axial; O16 on C15 equatorial; hydrogen bond N12-H···O18 2.12 Å | 5.2 |
| 3 | C1-O2-C3-S4 82°; O2-C3-S4-C5 45°; C9-C10-C11-N12 -62°; C10-C11-N12-H35 -178°; C14-C15-O16-C17 -89°; O2 on C3 equatorial; S4 on C3 axial; C11 on C10 equatorial; O16 on C15 axial | 18.6 |
| 4 | C1-O2-C3-S4 -85°; O2-C3-S4-C5 -42°; C9-C10-C11-N12 155°; C10-C11-N12-H35 8°; C14-C15-O16-C17 -136°; O2 on C3 equatorial; S4 on C3 axial; C11 on C10 equatorial; O16 on C15 axial | 23.3 |
| 5 | C1-O2-C3-S4 78°; O2-C3-S4-C5 41°; C9-C10-C11-N12 161°; C10-C11-N12-H35 10°; C14-C15-O16-C17 -83°; O2 on C3 equatorial; S4 on C3 axial; C11 on C10 equatorial; O16 on C15 axial | 23.8 |